## Conformers, calculated (isolated molecules, atoms numbered as in the SMILES, hydrogens last, from a machine-learned potential, ±0.4 kJ/mol)

### c1ccc2c(c1)CC[C@@H]1CC[C@H](CCC[C@@H]3Cc4cn[nH]c4C3)[C@H]21

{"conformer": "1", "shape": "C11-C12-C13-C14 74°; C12-C13-C14-C15 176°; C13-C14-C15-C16 179°; C14-C15-C16-C17 -178°", "delta_e_kj_per_mol": 0.0}
{"conformer": "2", "shape": "C11-C12-C13-C14 61°; C12-C13-C14-C15 177°; C13-C14-C15-C16 175°; C14-C15-C16-C17 -177°", "delta_e_kj_per_mol": 0.6}
{"conformer": "3", "shape": "C11-C12-C13-C14 71°; C12-C13-C14-C15 177°; C13-C14-C15-C16 -180°; C14-C15-C16-C17 -63°", "delta_e_kj_per_mol": 1.6}
{"conformer": "4", "shape": "C11-C12-C13-C14 61°; C12-C13-C14-C15 57°; C13-C14-C15-C16 176°; C14-C15-C16-C17 -177°", "delta_e_kj_per_mol": 2.5}
{"conformer": "5", "shape": "C11-C12-C13-C14 63°; C12-C13-C14-C15 57°; C13-C14-C15-C16 173°; C14-C15-C16-C17 -63°", "delta_e_kj_per_mol": 4.5}

### c1ccc2c(c1)CC[C@@H]1CCCC[C@@H]21

{"conformer": "1", "shape": "C8 on C9 equatorial; C4 on C14 equatorial", "delta_e_kj_per_mol": 0.0}
{"conformer": "2", "shape": "differs in other angles", "delta_e_kj_per_mol": 21.6}

### c1ccc2c(c1)CC[C@@H]1CCCC[C@H]21

{"conformer": "1", "shape": "C8 on C9 axial; C4 on C14 equatorial", "delta_e_kj_per_mol": 0.0}
{"conformer": "2", "shape": "differs in other angles", "delta_e_kj_per_mol": 23.2}
{"conformer": "3", "shape": "differs in other angles", "delta_e_kj_per_mol": 26.6}

### c1ccc2c(c1)CC[C@@H]1CCCNCC[C@@H]1C2

{"conformer": "1", "shape": "differs in other angles", "delta_e_kj_per_mol": 0.0}
{"conformer": "2", "shape": "differs in other angles", "delta_e_kj_per_mol": 11.1}
{"conformer": "3", "shape": "differs in other angles", "delta_e_kj_per_mol": 11.2}
{"conformer": "4", "shape": "differs in other angles", "delta_e_kj_per_mol": 23.7}
{"conformer": "5", "shape": "differs in other angles", "delta_e_kj_per_mol": 24.3}

### c1ccc2c(c1)CC[C@@H]1CCCO[C@@H]21

{"conformer": "1", "shape": "C8 on C9 equatorial; C4 on C14 equatorial", "delta_e_kj_per_mol": 0.0}
{"conformer": "2", "shape": "differs in other angles", "delta_e_kj_per_mol": 26.8}

### c1ccc2c(c1)CC[C@@H]1NCCCO[C@H]21

{"conformer": "1", "shape": "differs in other angles", "delta_e_kj_per_mol": 0.0}
{"conformer": "2", "shape": "differs in other angles", "delta_e_kj_per_mol": 4.6}
{"conformer": "3", "shape": "differs in other angles", "delta_e_kj_per_mol": 9.2}
{"conformer": "4", "shape": "differs in other angles", "delta_e_kj_per_mol": 16.2}